**Conformers (calculated, gas phase, atoms numbered as in the SMILES, hydrogens last, machine-learned potential, ±0.1 kcal/mol)**

NN[C@@H]1CC[C@H]2CO[C@H]2COC1

conformer: shape, relative energy (kcal/mol)
1: H13-N1-N2-C3 -90°; N1-N2-C3-C4 -163°, 0.00
2: H13-N1-N2-C3 83°; N1-N2-C3-C4 -169°, 0.84
3: H13-N1-N2-C3 -89°; N1-N2-C3-C4 -160°, 1.32
4: H13-N1-N2-C3 89°; N1-N2-C3-C4 -70°, 1.72
5: H13-N1-N2-C3 -88°; N1-N2-C3-C4 -165°, 2.90

NN[C@@H]1CC[C@@H]2COC[C@H]2C1

1: H12-N1-N2-C3 88°; N1-N2-C3-C4 -72°; N2 on C3 axial; C7 on C6 equatorial; C9 on C10 equatorial, 0.00
2: H12-N1-N2-C3 85°; N1-N2-C3-C4 -168°; N2 on C3 axial; C7 on C6 equatorial; C9 on C10 equatorial, 0.46
3: H12-N1-N2-C3 -86°; N1-N2-C3-C4 -70°; N2 on C3 axial; C7 on C6 equatorial; C9 on C10 equatorial, 0.58
4: H12-N1-N2-C3 -92°; N1-N2-C3-C4 -177°; N2 on C3 axial; C7 on C6 equatorial; C9 on C10 equatorial, 1.62
5: H12-N1-N2-C3 92°; N1-N2-C3-C4 -60°; N2 on C3 axial; C7 on C6 equatorial; C9 on C10 equatorial, 1.71

NN[C@@H]1CC[C@H]2COC[C@@H]2C1

1: H12-N1-N2-C3 -87°; N1-N2-C3-C4 -165°; N2 on C3 equatorial; C7 on C6 equatorial; C9 on C10 equatorial, 0.00
2: H12-N1-N2-C3 87°; N1-N2-C3-C4 -73°; N2 on C3 equatorial; C7 on C6 equatorial; C9 on C10 equatorial, 0.01
3: H12-N1-N2-C3 88°; N1-N2-C3-C4 -167°; N2 on C3 equatorial; C7 on C6 equatorial; C9 on C10 equatorial, 0.55
4: H12-N1-N2-C3 155°; N1-N2-C3-C4 -71°; N2 on C3 equatorial; C7 on C6 equatorial; C9 on C10 equatorial, 0.58
5: H12-N1-N2-C3 86°; N1-N2-C3-C4 -175°; N2 on C3 equatorial; C7 on C6 equatorial; C9 on C10 equatorial, 1.03

NN[C@@H]1CC[C@H]2COC[C@H]2C1

1: H12-N1-N2-C3 -30°; N1-N2-C3-C4 -73°; N2 on C3 equatorial; C7 on C6 equatorial; C9 on C10 axial, 0.00
2: H12-N1-N2-C3 154°; N1-N2-C3-C4 -72°; N2 on C3 equatorial; C7 on C6 equatorial; C9 on C10 axial, 0.67
3: H12-N1-N2-C3 -86°; N1-N2-C3-C4 -62°; N2 on C3 equatorial; C7 on C6 equatorial; C9 on C10 axial, 0.90
4: H12-N1-N2-C3 -86°; N1-N2-C3-C4 66°; N2 on C3 equatorial; C7 on C6 equatorial; C9 on C10 axial, 2.00

NN[C@@H]1CC[C@@H]2Nc3nnsc3[C@]21Cl

1: H15-N1-N2-C3 150°; N1-N2-C3-C4 172°, 0.00
2: H15-N1-N2-C3 -153°; N1-N2-C3-C4 -64°, 3.19
3: H15-N1-N2-C3 34°; N1-N2-C3-C4 -60°, 3.77
4: H15-N1-N2-C3 -152°; N1-N2-C3-C4 -178°, 4.32
5: H15-N1-N2-C3 90°; N1-N2-C3-C4 -64°, 4.49

NN[C@@H]1CC[C@H]2Nc3nnsc3[C@@]12Cl

1: H15-N1-N2-C3 148°; N1-N2-C3-C4 178°, 0.00
2: H15-N1-N2-C3 91°; N1-N2-C3-C4 -64°, 3.05
3: H15-N1-N2-C3 -85°; N1-N2-C3-C4 -64°, 3.43
4: H15-N1-N2-C3 -87°; N1-N2-C3-C4 -171°, 3.45
5: H15-N1-N2-C3 154°; N1-N2-C3-C4 -76°, 5.11